## Bond strengths, calculated (gas phase, 298.15 K, some bonds left out, ±2 kJ/mol)

### COOC1CCCC1C1CC1

bond: radicals formed; bond dissociation enthalpy (kJ/mol)
O-O: methoxy radical (C[O]) + [O]C1CCCC1C1CC1; 159
C-O: methyl radical ([CH3]) + [O]OC1CCCC1C1CC1; 277
C-O: CO[O] + [CH]1CCCC1C1CC1; 287
C-H: COOC1CCC[C]1C1CC1 + hydrogen atom ([H]); 389
C-C: COOC1[CH]CCC1 + [CH]1CC1; 402
C-H: COOC1CC[CH]C1C1CC1 + hydrogen atom ([H]); 407
C-H: COOC1C[CH]CC1C1CC1 + hydrogen atom ([H]); 408
C-H: COOC1[CH]CCC1C1CC1 + hydrogen atom ([H]); 410
C-H: COOC1CCCC1[C]1CC1 + hydrogen atom ([H]); 444
C-H: COOC1CCCC1C1[CH]C1 + hydrogen atom ([H]); 457

### CSCC1(F)CCCN1

C-S: methyl radical ([CH3]) + FC1(C[S])CCCN1; 311
C-S: C[S] + [CH2]C1(F)CCCN1; 312
C-C: [CH2]SC + F[C]1CCCN1; 352
C-H: CSCC1(F)CC[CH]N1 + hydrogen atom ([H]); 386
C-H: [CH2]SCC1(F)CCCN1 + hydrogen atom ([H]); 396
C-H: CS[CH]C1(F)CCCN1 + hydrogen atom ([H]); 399
C-H: CSCC1(F)C[CH]CN1 + hydrogen atom ([H]); 409
C-H: CSCC1(F)[CH]CCN1 + hydrogen atom ([H]); 412
N-H: CSCC1(F)CCC[N]1 + hydrogen atom ([H]); 420
C-F: CSC[C]1CCCN1 + fluorine atom ([F]); 475

### CP(C)COC(=O)O

C-P: C[P]C + [CH2]OC(=O)O; 300
C-P: methyl radical ([CH3]) + C[P]COC(=O)O; 318
C-O: [CH2]P(C)C + [O]C(=O)O; 347
C-O: CP(C)C[O] + O=[C]O; 393
C-H: CP(C)[CH]OC(=O)O + hydrogen atom ([H]); 400
C-H: [CH2]P(C)COC(=O)O + hydrogen atom ([H]); 413
O-H: CP(C)COC([O])=O + hydrogen atom ([H]); 459
C-O: CP(C)CO[C]=O + hydroxyl radical ([OH]); 464

### Cc1cocc1C(C)(C)C

C-C: C[C](C)c1cocc1C + methyl radical ([CH3]); 326
C-H: [CH2]c1cocc1C(C)(C)C + hydrogen atom ([H]); 378
C-H: [CH2]C(C)(C)c1cocc1C + hydrogen atom ([H]); 425
C-C: Cc1[c]coc1 + tert-butyl radical (C[C](C)C); 442
C-C: methyl radical ([CH3]) + CC(C)(C)c1[c]coc1; 454
C-H: Cc1co[c]c1C(C)(C)C + hydrogen atom ([H]); 497
C-H: Cc1[c]occ1C(C)(C)C + hydrogen atom ([H]); 499

### CP(C)CC(=O)NCCCO

C-P: C[P]C + [CH2]C(=O)NCCCO; 297
C-P: methyl radical ([CH3]) + C[P]CC(=O)NCCCO; 316
C-C: [CH2]P(C)C + O=[C]NCCCO; 358
C-C: [CH2]NC(=O)CP(C)C + [CH2]CO; 368
C-H: CP(C)[CH]C(=O)NCCCO + hydrogen atom ([H]); 381
C-C: [CH2]CNC(=O)CP(C)C + [CH2]O; 383
C-H: CP(C)CC(=O)NCC[CH]O + hydrogen atom ([H]); 395
C-H: CP(C)CC(=O)N[CH]CCO + hydrogen atom ([H]); 398
C-H: [CH2]P(C)CC(=O)NCCCO + hydrogen atom ([H]); 409
C-O: [CH2]CCNC(=O)CP(C)C + hydroxyl radical ([OH]); 410
C-N: CP(C)C[C]=O + [NH]CCCO; 414
C-H: CP(C)CC(=O)NC[CH]CO + hydrogen atom ([H]); 420
C-N: CP(C)CC([NH])=O + [CH2]CCO; 421
N-H: CP(C)CC(=O)[N]CCCO + hydrogen atom ([H]); 450
O-H: CP(C)CC(=O)NCCC[O] + hydrogen atom ([H]); 453

### C#Cc1cc2ccc(CN)cc2o1

C-N: C#Cc1cc2ccc([CH2])cc2o1 + amino radical ([NH2]); 302
C-H: C#Cc1cc2ccc([CH]N)cc2o1 + hydrogen atom ([H]); 330
C-C: C#Cc1cc2cc[c]cc2o1 + [CH2]N; 400
N-H: C#Cc1cc2ccc(C[NH])cc2o1 + hydrogen atom ([H]); 418
C-H: C#Cc1cc2c[c]c(CN)cc2o1 + hydrogen atom ([H]); 473
C-H: C#Cc1cc2[c]cc(CN)cc2o1 + hydrogen atom ([H]); 475
C-H: C#Cc1cc2ccc(CN)[c]c2o1 + hydrogen atom ([H]); 482
C-H: C#Cc1[c]c2ccc(CN)cc2o1 + hydrogen atom ([H]); 504
C-H: [C]#Cc1cc2ccc(CN)cc2o1 + hydrogen atom ([H]); 522
C-C: [C]#C + NCc1ccc2c[c]oc2c1; 612

### CC1(C=O)OCCO1

C-C: methyl radical ([CH3]) + O=C[C]1OCCO1; 311
C-C: C[C]1OCCO1 + formyl radical ([CH]=O); 319
C-H: CC1([C]=O)OCCO1 + hydrogen atom ([H]); 370
C-H: CC1(C=O)O[CH]CO1 + hydrogen atom ([H]); 401
C-H: [CH2]C1(C=O)OCCO1 + hydrogen atom ([H]); 437

### C=CC(C=O)CC(C=C)C(F)F

C-C: C=C[CH]CC(C=C)C(F)F + formyl radical ([CH]=O); 288
C-C: C=C[CH]C=O + [CH2]C(C=C)C(F)F; 293
C-C: [CH2]C(C=C)C=O + C=C[CH]C(F)F; 323
C-H: C=C[C](C=O)CC(C=C)C(F)F + hydrogen atom ([H]); 326
C-C: C=C[CH]CC(C=C)C=O + F[CH]F; 339
C-H: C=C[C](CC(C=C)C=O)C(F)F + hydrogen atom ([H]); 363
C-H: C=CC([C]=O)CC(C=C)C(F)F + hydrogen atom ([H]); 376
C-C: vinyl radical ([CH]=C) + C=CC(C[CH]C=O)C(F)F; 379
C-H: C=CC([CH]C(C=C)C(F)F)C=O + hydrogen atom ([H]); 419
C-C: C=CC(C=O)C[CH]C(F)F + vinyl radical ([CH]=C); 420
C-H: C=CC(C=O)CC(C=C)[C](F)F + hydrogen atom ([H]); 424
C-H: C=[C]C(C=O)CC(C=C)C(F)F + hydrogen atom ([H]); 455
C-H: C=[C]C(CC(C=C)C=O)C(F)F + hydrogen atom ([H]); 456
C-H: [CH]=CC(C=O)CC(C=C)C(F)F + hydrogen atom ([H]); 467
C-H: [CH]=CC(CC(C=C)C=O)C(F)F + hydrogen atom ([H]); 467
C-F: C=CC([CH]F)CC(C=C)C=O + fluorine atom ([F]); 509